**Bond lengths and angles (computed, gas phase, atoms numbered as in the SMILES, hydrogens last)**

C=C(CO/C=C\CC)c1ccc([N+](=O)[O-])cc1:

bond	length (Å)
C1=C2	1.338
C2-C3	1.508
C3-O4	1.418
O4-C5	1.371
C5=C6	1.331
C6-C7	1.496
C7-C8	1.527
C2-C9	1.479
C9:C10	1.399
C10:C11	1.387
C11:C12	1.385
C12-N13	1.467
N13=O14	1.223
N13-O15	1.222
C12:C16	1.386
C16:C17	1.386
C17:C9	1.400

angle	value (degrees)
C1-C2-C3	119.8
C1-C2-C9	122.4
C3-C2-C9	117.8
C2-C3-O4	112.8
C3-O4-C5	113.3
O4-C5-C6	121.9
C5-C6-C7	125.0
C6-C7-C8	111.6
C2-C9-C10	120.9
C2-C9-C17	120.5
C10-C9-C17	118.6
C9-C10-C11	121.0
C10-C11-C12	118.6
C11-C12-N13	119.0

C=C(CO/C=C/CCO)B(O)O:

bond	length (Å)
C1=C2	1.338
C2-C3	1.501
C3-O4	1.430
O4-C5	1.363
C5=C6	1.333
C6-C7	1.498
C7-C8	1.516
C8-O9	1.422
C2-B10	1.572
B10-O11	1.361
B10-O12	1.362

angle	value (degrees)
C1-C2-C3	119.4
C1-C2-B10	120.4
C3-C2-B10	120.2
C2-C3-O4	108.9
C3-O4-C5	115.9
O4-C5-C6	127.6
C5-C6-C7	121.5
C6-C7-C8	112.3
C7-C8-O9	107.5
C2-B10-O11	122.3
C2-B10-O12	118.6
O11-B10-O12	119.1

C=C(CO/C=C\CCO)B(O)O:

bond	length (Å)
C1=C2	1.339
C2-C3	1.497
C3-O4	1.429
O4-C5	1.359
C5=C6	1.336
C6-C7	1.500
C7-C8	1.527
C8-O9	1.426
C2-B10	1.576
B10-O11	1.368
B10-O12	1.354

angle	value (degrees)
C1-C2-C3	119.3
C1-C2-B10	120.1
C3-C2-B10	120.7
C2-C3-O4	108.0
C3-O4-C5	114.3
O4-C5-C6	120.8
C5-C6-C7	122.2
C6-C7-C8	110.8
C7-C8-O9	111.7
C2-B10-O11	116.4
C2-B10-O12	125.9
O11-B10-O12	117.6

C=C(CO/C=C\CCO)C1CCC1:

bond	length (Å)
C1=C2	1.334
C2-C3	1.497
C3-O4	1.429
O4-C5	1.366
C5=C6	1.333
C6-C7	1.503
C7-C8	1.525
C8-O9	1.419
C2-C10	1.493
C10-C11	1.552
C11-C12	1.544
C12-C13	1.545
C13-C10	1.542

angle	value (degrees)
C1-C2-C3	120.4
C1-C2-C10	124.0
C3-C2-C10	115.6
C2-C3-O4	108.5
C3-O4-C5	114.7
O4-C5-C6	121.0
C5-C6-C7	124.1
C6-C7-C8	112.9
C7-C8-O9	112.6
C2-C10-C11	118.7
C2-C10-C13	121.0
C11-C10-C13	88.3
C10-C11-C12	87.6
C11-C12-C13	88.5

C=C(CO/C=C/CCO)[C@H]1CO1:

bond	length (Å)
C1=C2	1.332
C2-C3	1.496
C3-O4	1.422
O4-C5	1.354
C5=C6	1.337
C6-C7	1.499
C7-C8	1.524
C8-O9	1.415
C2-C10	1.485
C10-C11	1.468
C11-O12	1.428
O12-C10	1.422

angle	value (degrees)
C1-C2-C3	122.2
C1-C2-C10	122.1
C3-C2-C10	115.7
C2-C3-O4	108.2
C3-O4-C5	115.9
O4-C5-C6	128.0
C5-C6-C7	121.7
C6-C7-C8	111.5
C7-C8-O9	111.8
C2-C10-C11	121.0
C2-C10-O12	116.9
C11-C10-O12	59.2
C10-C11-O12	58.8
C11-O12-C10	62.0

C=C(CO/C=C\CCO)[C@H]1CO1:

bond	length (Å)
C1=C2	1.333
C2-C3	1.499
C3-O4	1.432
O4-C5	1.372
C5=C6	1.333
C6-C7	1.502
C7-C8	1.519
C8-O9	1.416
C2-C10	1.485
C10-C11	1.468
C11-O12	1.431
O12-C10	1.420

angle	value (degrees)
C1-C2-C3	122.4
C1-C2-C10	122.3
C3-C2-C10	115.3
C2-C3-O4	111.7
C3-O4-C5	113.8
O4-C5-C6	124.4
C5-C6-C7	130.8
C6-C7-C8	117.6
C7-C8-O9	112.8
C2-C10-C11	121.1
C2-C10-O12	117.1
C11-C10-O12	59.4
C10-C11-O12	58.6
C11-O12-C10	62.0